**Electron affinities of radicals (calculated, gas phase, 298.15 K, ±0.02 eV)**

| radical | anion | electron affinity (eV) |
| --- | --- | --- |
| CSCOC(=O)[C](N)C(C)(C)C | CSCOC(=O)[C-](N)C(C)(C)C | 1.184 |
| CSCOC(=O)C([NH])C(C)(C)C | CSCOC(=O)C([NH-])C(C)(C)C | 1.607 |
| C#CCCC[CH]C(=O)OC | C#CCCC[CH-]C(=O)OC | 1.691 |
| [C]#CCCCCC(=O)OC | [C-]#CCCCCC(=O)OC | 3.035 |